Distorted molecules, calculated positions (nm) and forces (kJ/mol/nm, ±9). Atoms in the order of the SMILES, hydrogens last

Cc1ccc(/C=N/CN)cc1

Energy above the relaxed shape: 429.3 kJ/mol

atom x y z Fx Fy Fz
C1 -0.3611 0.1887 0.0878 480 -400 -1276
C2 -0.2274 0.1259 0.0410 -1773 2679 1845
C3 -0.1213 0.2134 0.0132 -517 1135 -931
C4 -0.0014 0.1611 -0.0246 3447 -677 -1506
C5 0.0344 0.0192 -0.0319 -11351 3263 4463
C6 0.1542 -0.0209 -0.0551 1054 -11961 215
N7 0.1771 -0.1566 -0.0538 643 2712 -619
C8 0.3109 -0.2004 -0.1060 1077 7568 5514
N9 0.3894 -0.2733 -0.0116 -1231 104 5157
C10 -0.0765 -0.0640 0.0210 -1509 6509 -1405
C11 -0.2128 -0.0077 0.0480 5654 -1189 -1078
H12 -0.4179 0.2190 -0.0009 93 431 319
H13 -0.4202 0.1157 0.1343 -786 -1433 368
H14 -0.3604 0.2631 0.1661 717 704 -330
H15 -0.1416 0.3256 0.0054 399 -1711 312
H16 0.0871 0.2223 -0.0627 -1464 -132 728
H17 0.2191 0.0415 -0.0762 6469 5490 -2191
H18 0.3686 -0.0985 -0.1383 -812 -2282 631
H19 0.2949 -0.2493 -0.1851 -1120 -3974 -5830
H20 0.3892 -0.2130 0.0918 301 -1509 -3754
H21 0.3240 -0.3484 0.0299 1177 876 -1233
H22 -0.0688 -0.1606 0.0138 608 -5122 98
H23 -0.2842 -0.0744 0.0805 -1556 -1083 499

Bond to hydrogen, length, relaxed length, force on H away from its neighbour:
C1–H12 0.1096 0.1089 -187
C1–H13 0.1048 0.1088 1605
C1–H14 0.1080 0.1089 250
C3–H15 0.1143 0.1082 -1772
C4–H16 0.1141 0.1083 -1449
C6–H17 0.0925 0.1098 8745
C8–H18 0.1215 0.1095 -2468
C8–H19 0.0944 0.1089 7136
N9–H20 0.1197 0.1012 -4004
N9–H21 0.1079 0.1011 -1798
C10–H22 0.0972 0.1081 5133
C11–H23 0.1030 0.1083 1938

C=C(C)CC(=N)OCC(N)=O

Energy above the relaxed shape: 90.9 kJ/mol

atom x y z Fx Fy Fz
C1 0.3153 0.0060 0.0977 -2 -1 -29
C2 0.1855 0.0258 0.1216 -2 -42 19
C3 0.1128 -0.0403 0.2350 47 -5 -18
C4 0.1028 0.1154 0.0341 193 -276 -33
C5 0.0107 0.0386 -0.0577 -1648 3646 581
N6 0.0083 -0.0722 -0.1081 5944 -6010 938
O7 -0.0941 0.1147 -0.0927 -660 1599 221
C8 -0.1814 0.0666 -0.1957 48 135 82
C9 -0.2971 -0.0172 -0.1422 41 29 -30
N10 -0.2609 -0.1296 -0.0766 -67 -104 51
O11 -0.4124 0.0173 -0.1599 -7 -16 1
H12 0.3745 -0.0594 0.1603 0 -3 1
H13 0.3654 0.0557 0.0158 -3 -7 3
H14 0.0728 0.0348 0.3032 -13 8 12
H15 0.1785 -0.1065 0.2911 -12 12 -15
H16 0.0281 -0.0984 0.1982 -25 -6 -5
H17 0.0409 0.1822 0.0941 -49 -57 -62
H18 0.1665 0.1781 -0.0285 -23 -27 -13
H19 0.1124 -0.1184 -0.0647 -3497 1024 -1687
H20 -0.2244 0.1551 -0.2411 -21 19 22
H21 -0.1238 0.0091 -0.2682 -59 46 -34
H22 -0.3336 -0.1910 -0.0450 -45 -4 8
H23 -0.1642 -0.1586 -0.0780 -143 39 -13

Bond to hydrogen, length, relaxed length, force on H away from its neighbour:
C1–H12 0.1082 0.1082 2
C1–H13 0.1081 0.1081 -7
C3–H14 0.1090 0.1090 18
C3–H15 0.1088 0.1088 -22
C3–H16 0.1091 0.1091 24
C4–H17 0.1091 0.1091 -41
C4–H18 0.1091 0.1091 -21
N6–H19 0.1219 0.1015 -3976
C8–H20 0.1084 0.1084 15
C8–H21 0.1090 0.1090 -33
N10–H22 0.1003 0.1003 38
N10–H23 0.1010 0.1010 -148

COC(=O)C/N=C\C=O

Energy above the relaxed shape: 710.6 kJ/mol

atom x y z Fx Fy Fz
C1 -0.2309 -0.2099 0.0121 8693 -2393 4246
O2 -0.1567 -0.1016 0.0742 403 3558 605
C3 -0.0690 -0.0209 0.0131 4573 -4067 -4824
O4 -0.0002 -0.0616 -0.1035 -4700 1989 5641
C5 0.0069 0.0985 0.0945 -9594 -654 -3075
N6 0.0297 0.1859 -0.0162 -14960 827 10640
C7 0.1291 0.1947 -0.0626 16228 308 -13036
C8 0.2222 0.0660 -0.0924 6099 -1804 2259
O9 0.3372 0.0565 -0.1609 -6606 956 2894
H10 -0.1292 -0.2788 -0.0001 -3158 501 -166
H11 -0.2889 -0.2383 0.0916 -1902 -966 956
H12 -0.2563 -0.1799 -0.0741 -2764 1706 -5993
H13 -0.0856 0.1193 0.1673 2412 729 -1281
H14 0.0778 0.0496 0.1380 4545 -2163 2660
H15 0.1450 0.2684 -0.1517 76 -644 1495
H16 0.2021 -0.0242 0.0002 654 2122 -3021

Bond to hydrogen, length, relaxed length, force on H away from its neighbour:
C1–H10 0.1234 0.1087 -2865
C1–H11 0.1024 0.1083 2087
C1–H12 0.0947 0.1087 6734
C5–H13 0.1195 0.1086 -2520
C5–H14 0.0965 0.1093 5635
C7–H15 0.1167 0.1086 -1538
C8–H16 0.1308 0.1098 -3702

C[Si](C)(C)[C@@H](CN)CCO

Energy above the relaxed shape: 127.0 kJ/mol

atom x y z Fx Fy Fz
C1 -0.0604 -0.1528 -0.2197 -636 -1558 1321
Si2 0.0631 -0.0765 -0.1091 -925 1127 293
C3 0.1438 0.0675 -0.1964 -2729 478 -3563
C4 0.1855 -0.2012 -0.0588 137 -2216 -2538
C5 -0.0300 -0.0081 0.0420 1826 -1060 1866
C6 0.0815 0.0578 0.1396 -2152 973 -1841
N7 0.0301 0.0692 0.2716 -2354 -1079 -95
C8 -0.1424 0.0829 0.0029 -859 72 1124
C9 -0.2418 0.1258 0.1134 61 -266 -1438
O10 -0.1897 0.2180 0.2015 50 1198 645
H11 -0.1323 -0.0873 -0.2591 -942 898 -412
H12 -0.1129 -0.2382 -0.1712 -10 735 255
H13 -0.0192 -0.2063 -0.2988 1149 -512 -1703
H14 0.2153 0.1129 -0.1395 1848 1352 1548
H15 0.0677 0.1546 -0.2381 1633 -2168 1256
H16 0.1951 0.0330 -0.2907 -422 174 844
H17 0.1432 -0.2825 0.0019 64 119 -383
H18 0.2666 -0.1635 -0.0077 1703 982 1289
H19 0.2356 -0.2453 -0.1569 -1139 547 1812
H20 -0.0718 -0.0959 0.1024 406 728 -762
H21 0.0923 0.1615 0.1030 413 -444 -40
H22 0.1739 0.0063 0.1385 990 -599 -402
H23 0.0914 0.1038 0.3363 2020 1221 1658
H24 0.0032 -0.0209 0.3072 -207 -297 17
H25 -0.2004 0.0302 -0.0719 -159 283 -492
H26 -0.1029 0.1764 -0.0284 370 735 -1050
H27 -0.2713 0.0365 0.1625 -595 -969 720
H28 -0.3322 0.1682 0.0624 753 -102 579
H29 -0.1149 0.1807 0.2527 -290 -353 -507

Bond to hydrogen, length, relaxed length, force on H away from its neighbour:
C1–H11 0.1049 0.1089 1361
C1–H12 0.1114 0.1090 -448
C1–H13 0.1040 0.1091 2014
C3–H14 0.1020 0.1091 2760
C3–H15 0.1229 0.1091 -2973
C3–H16 0.1128 0.1091 -951
C4–H17 0.1099 0.1092 -324
C4–H18 0.1030 0.1091 2340
C4–H19 0.1187 0.1091 -2182
C5–H20 0.1145 0.1101 -1109
C6–H21 0.1105 0.1092 -363
C6–H22 0.1058 0.1095 1160
N7–H23 0.0956 0.1012 2859
N7–H24 0.1005 0.1012 328
C8–H25 0.1083 0.1094 287
C8–H26 0.1062 0.1095 1094
C9–H27 0.1061 0.1098 1314
C9–H28 0.1121 0.1090 -909
O10–H29 0.0980 0.0974 -352

CC(=O)OOC(=O)CCN

Energy above the relaxed shape: 177.0 kJ/mol

atom x y z Fx Fy Fz
C1 0.0648 -0.1235 0.3140 2136 -2927 6109
C2 0.0301 -0.0583 0.1991 68 5884 -5959
O3 0.0921 0.0405 0.1442 -2190 -3950 2143
O4 -0.0891 -0.1058 0.1513 -9 942 -630
O5 -0.1332 -0.0266 0.0318 1804 -2273 -22
C6 -0.0525 -0.0863 -0.0854 -4586 6044 710
O7 0.0265 -0.1670 -0.0732 2344 -2726 36
C8 -0.1019 0.0130 -0.1984 4184 -4661 -1479
C9 0.0152 0.1060 -0.2355 183 -20 2955
N10 0.0264 0.2071 -0.1279 -1221 -2236 1888
H11 0.0276 -0.2271 0.3303 127 561 -858
H12 0.0217 -0.0773 0.4090 542 90 -1340
H13 0.1768 -0.1278 0.3290 -1263 257 -271
H14 -0.1092 -0.0660 -0.2803 -338 1212 421
H15 -0.1924 0.0556 -0.1789 -2027 1224 701
H16 0.1120 0.0521 -0.2430 -790 -83 -609
H17 -0.0144 0.1599 -0.3197 -23 535 -1679
H18 0.0901 0.2766 -0.1521 1297 1123 -190
H19 0.0503 0.1618 -0.0333 -237 1004 -1927

Bond to hydrogen, length, relaxed length, force on H away from its neighbour:
C1–H11 0.1113 0.1086 -690
C1–H12 0.1141 0.1089 -1284
C1–H13 0.1131 0.1085 -1297
C8–H14 0.1140 0.1088 -1120
C8–H15 0.1019 0.1087 2446
C9–H16 0.1110 0.1097 -607
C9–H17 0.1043 0.1089 1639
N10–H18 0.0973 0.1011 1698
N10–H19 0.1076 0.1015 -2170

C=C[C@@H](COC)O/C=C\N

Energy above the relaxed shape: 893.1 kJ/mol

atom x y z Fx Fy Fz
C1 0.0319 -0.1771 0.2503 675 -5403 8184
C2 -0.0168 -0.0648 0.2388 -1160 7024 -7782
C3 0.0052 -0.0208 0.0763 -3619 368 1411
C4 -0.1383 -0.0001 0.0204 2200 3125 -2758
O5 -0.1293 -0.0105 -0.1422 1315 2747 2527
C6 -0.2375 0.0641 -0.2005 -2680 -4651 916
O7 0.0570 0.1120 0.0709 2914 -1667 -2204
C8 0.2011 0.0926 0.0358 -11966 9912 30934
C9 0.2471 0.0626 -0.0572 14630 -6650 -20981
N10 0.1931 0.0239 -0.1675 -6270 -288 -7444
H11 0.0136 -0.2027 0.3644 599 -673 -1691
H12 0.1009 -0.2435 0.2098 551 -487 -1658
H13 -0.0700 0.0199 0.2814 57 -983 1002
H14 0.0472 -0.1117 0.0184 134 1891 730
H15 -0.1955 0.0957 0.0551 1345 -1569 -759
H16 -0.1931 -0.0814 0.0255 -2807 -3702 1281
H17 -0.3136 -0.0336 -0.1880 296 2867 -720
H18 -0.2249 0.0682 -0.3104 192 754 809
H19 -0.2850 0.1479 -0.1411 1116 -566 -971
H20 0.2509 0.1166 0.1579 -657 -838 -4138
H21 0.3511 0.0428 -0.0724 1037 392 1088
H22 0.0942 0.0624 -0.1799 1032 -1250 813
H23 0.2246 0.0519 -0.2623 1067 -353 1411

Bond to hydrogen, length, relaxed length, force on H away from its neighbour:
C1–H11 0.1184 0.1080 -1577
C1–H12 0.1040 0.1082 1323
C2–H13 0.1087 0.1085 -401
C3–H14 0.1157 0.1093 -1803
C4–H15 0.1168 0.1097 -2170
C4–H16 0.0982 0.1096 4699
C6–H17 0.1245 0.1094 -2504
C6–H18 0.1107 0.1086 -753
C6–H19 0.1132 0.1095 -1397
C8–H20 0.1340 0.1080 -4164
C9–H21 0.1070 0.1080 781
N10–H22 0.1069 0.1010 -1500
N10–H23 0.1037 0.1005 -1061